**Bond strengths, computed (gas phase, 298.15 K, some bonds left out, ±0.5 kcal/mol)**

O=C(C=CO)CCF:

bond	radicals formed	bond dissociation enthalpy (kcal/mol)
C-O	[CH]=CC(=O)CCF + hydroxyl radical, [OH]	119.6
C-H	O=C([C]=CO)CCF + hydrogen atom, [H]	116.5
C-F	[CH2]CC(=O)C=CO + fluorine atom, [F]	112.1
C-C	O=[C]CCF + [CH]=CO	108.2
C-H	O=C(C=CO)C[CH]F + hydrogen atom, [H]	99.8
O-H	[O]C=CC(=O)CCF + hydrogen atom, [H]	94.8
C-H	O=C([CH]CF)C=CO + hydrogen atom, [H]	92.9
C-C	O=[C]C=CO + [CH2]CF	88.3
C-C	[CH2]C(=O)C=CO + [CH2]F	85.4

O=C(C=CO)CCO:

bond	radicals formed	bond dissociation enthalpy (kcal/mol)
C-O	[CH]=CC(=O)CCO + hydroxyl radical, [OH]	119.7
C-H	O=C([C]=CO)CCO + hydrogen atom, [H]	116.5
C-C	O=[C]CCO + [CH]=CO	108.5
O-H	[O]CCC(=O)C=CO + hydrogen atom, [H]	107.6
C-O	[CH2]CC(=O)C=CO + hydroxyl radical, [OH]	96.0
C-H	O=C(C=CO)C[CH]O + hydrogen atom, [H]	94.8
O-H	[O]C=CC(=O)CCO + hydrogen atom, [H]	94.7
C-H	O=C([CH]CO)C=CO + hydrogen atom, [H]	93.4
C-C	O=[C]C=CO + [CH2]CO	90.5
C-C	[CH2]C(=O)C=CO + [CH2]O	82.7

O=C(C=CO)CCc1ccccc1:

bond	radicals formed	bond dissociation enthalpy (kcal/mol)
C-O	[CH]=CC(=O)CCc1ccccc1 + hydroxyl radical, [OH]	119.5
C-H	O=C([C]=CO)CCc1ccccc1 + hydrogen atom, [H]	116.2
C-H	O=C(C=CO)CCc1cc[c]cc1 + hydrogen atom, [H]	112.9
C-H	O=C(C=CO)CCc1c[c]ccc1 + hydrogen atom, [H]	112.5
C-H	O=C(C=CO)CCc1[c]cccc1 + hydrogen atom, [H]	112.4
C-C	O=[C]CCc1ccccc1 + [CH]=CO	107.4
C-C	[CH2]CC(=O)C=CO + phenyl radical, [c]1ccccc1	102.7
O-H	[O]C=CC(=O)CCc1ccccc1 + hydrogen atom, [H]	94.3
C-H	O=C([CH]Cc1ccccc1)C=CO + hydrogen atom, [H]	91.6
C-C	O=[C]C=CO + [CH2]Cc1ccccc1	88.8
C-H	O=C(C=CO)C[CH]c1ccccc1 + hydrogen atom, [H]	88.3
C-C	[CH2]C(=O)C=CO + benzyl radical, [CH2]c1ccccc1	71.7

O=C(C=CO)CCl:

bond	radicals formed	bond dissociation enthalpy (kcal/mol)
C-O	[CH]=CC(=O)CCl + hydroxyl radical, [OH]	120.3
C-H	O=C([C]=CO)CCl + hydrogen atom, [H]	116.7
C-C	O=[C]CCl + [CH]=CO	107.5
O-H	[O]C=CC(=O)CCl + hydrogen atom, [H]	94.8
C-H	O=C([CH]Cl)C=CO + hydrogen atom, [H]	89.5
C-C	O=[C]C=CO + [CH2]Cl	83.8
C-Cl	[CH2]C(=O)C=CO + chlorine atom, [Cl]	75.5